## Conformers, computed (gas phase, atoms numbered as in the SMILES, hydrogens last, from a machine-learned potential, ±0.004 eV)

### CC(C)(C)CNC(=O)[C@@H](N)c1cccs1

conformer: shape | energy above the lowest (eV)
1: C1-C2-C5-N6 61°; C2-C5-N6-C7 98°; C5-N6-C7-O8 8°; N6-C7-C9-N10 -26°; C7-C9-N10-H29 172° | 0.000
2: C1-C2-C5-N6 62°; C2-C5-N6-C7 96°; C5-N6-C7-O8 8°; N6-C7-C9-N10 -28°; C7-C9-N10-H29 -69° | 0.000
3: C1-C2-C5-N6 60°; C2-C5-N6-C7 103°; C5-N6-C7-O8 -1°; N6-C7-C9-N10 -143°; C7-C9-N10-H29 -157° | 0.035
4: C1-C2-C5-N6 -60°; C2-C5-N6-C7 -103°; C5-N6-C7-O8 3°; N6-C7-C9-N10 -24°; C7-C9-N10-H29 -71° | 0.051

### CC(=O)NCC(=C=O)c1ccc(F)cc1

1: C1-C2-N4-C5 -177°; C2-N4-C5-C6 118°; N4-C5-C6-C7 114°; C5-C6-C9-C10 -10° | 0.000
2: C1-C2-N4-C5 -175°; C2-N4-C5-C6 116°; N4-C5-C6-C7 114°; C5-C6-C9-C10 -12° | 0.000
3: C1-C2-N4-C5 179°; C2-N4-C5-C6 -118°; N4-C5-C6-C7 -113°; C5-C6-C9-C10 10° | 0.001
4: C1-C2-N4-C5 -171°; C2-N4-C5-C6 76°; N4-C5-C6-C7 -102°; C5-C6-C9-C10 11° | 0.044

### CS(=O)(=O)CC(N)=S

1: C1-S2-C5-C6 59°; S2-C5-C6-N7 56°; C5-C6-N7-H14 -14°; hydrogen bond N7-H···O3 2.08 Å | 0.000
2: C1-S2-C5-C6 180°; S2-C5-C6-N7 -47°; C5-C6-N7-H14 10°; hydrogen bond N7-H···O3 2.05 Å | 0.102
3: C1-S2-C5-C6 -43°; S2-C5-C6-N7 102°; C5-C6-N7-H14 177° | 0.320

15
CS(=O)(=O)CC(N)=S conformer 1, 0.000 eV
C 1.50 -0.61 0.94
S 0.58 0.88 0.79
O -0.54 0.82 1.69
O 1.47 2.00 0.84
C -0.07 0.80 -0.87
C -0.94 -0.41 -1.16
N -1.98 -0.56 -0.33
S -0.60 -1.41 -2.42
H 1.89 -0.61 1.96
H 2.32 -0.60 0.22
H 0.85 -1.46 0.78
H -0.65 1.72 -0.96
H 0.77 0.83 -1.56
H -2.03 -0.03 0.52
H -2.57 -1.37 -0.46

15
CS(=O)(=O)CC(N)=S conformer 2, 0.102 eV
C -0.51 2.23 -0.49
S -0.26 0.80 0.52
O 1.01 0.94 1.18
O -1.44 0.58 1.29
C -0.10 -0.51 -0.69
C 0.14 -1.87 -0.07
N 1.07 -1.91 0.88
S -0.68 -3.18 -0.62
H 0.35 2.37 -1.14
H -0.61 3.06 0.20
H -1.42 2.10 -1.06
H -1.01 -0.54 -1.27
H 0.75 -0.24 -1.32
H 1.47 -1.06 1.26
H 1.25 -2.79 1.34

15
CS(=O)(=O)CC(N)=S conformer 3, 0.320 eV
C -0.80 1.26 -0.92
S -1.29 0.51 0.60
O -1.39 1.54 1.60
O -2.40 -0.35 0.33
C 0.12 -0.49 1.09
C 0.75 -1.27 -0.04
N 1.88 -0.71 -0.51
S 0.09 -2.63 -0.66
H 0.09 1.86 -0.76
H -1.64 1.90 -1.20
H -0.64 0.49 -1.67
H 0.82 0.19 1.57
H -0.30 -1.17 1.83
H 2.39 -1.20 -1.23
H 2.33 0.05 -0.04